Distorted molecules, calculated positions (Å) and forces (eV/Å, ±0.009). Atoms in the order of the SMILES, hydrogens last

BrCOc1ccccc1

Energy above the relaxed shape: 0.203 eV

{"atoms": ["Br", "C", "O", "C", "C", "C", "C", "C", "C", "H", "H", "H", "H", "H", "H", "H"],
 "positions": [[1.623, -3.029, -1.016], [-0.135, -2.237, -1.465], [-0.761, -1.701, -0.351], [-0.342, -0.444, 0.078], [0.683, 0.27, -0.474], [0.968, 1.547, 0.013], [0.268, 2.131, 1.025], [-0.813, 1.411, 1.597], [-1.128, 0.126, 1.081], [-0.746, -3.104, -1.769], [-0.008, -1.531, -2.232], [1.327, -0.126, -1.261], [1.819, 2.127, -0.394], [0.464, 3.115, 1.377], [-1.453, 1.779, 2.348], [-1.927, -0.434, 1.518]],
 "forces": [[-0.141, 0.2, -0.181], [-0.822, -1.538, 1.297], [0.405, 0.434, 0.011], [-1.195, -0.483, 0.042], [1.195, 0.285, -0.697], [1.43, 0.562, -0.731], [-1.896, -0.786, 1.081], [0.673, -1.574, -1.942], [0.774, 1.187, 0.743], [0.424, 0.591, 0.07], [0.4, 0.769, -0.959], [-0.314, 0.03, 0.303], [-0.607, -0.633, 0.036], [0.354, 0.563, 0.133], [-0.359, 0.633, 0.786], [-0.322, -0.241, 0.008]]}

CC/C=C/OCc1ccc(F)cc1

Energy above the relaxed shape: 1.962 eV

{"atoms": ["C", "C", "C", "C", "O", "C", "C", "C", "C", "C", "F", "C", "C", "H", "H", "H", "H", "H", "H", "H", "H", "H", "H", "H", "H", "H"],
 "positions": [[-1.878, 2.504, 0.652], [-2.619, 1.405, 0.031], [-1.769, 0.293, -0.373], [-2.04, -0.913, 0.18], [-1.238, -2.162, -0.09], [-0.179, -2.032, -0.943], [0.969, -1.251, -0.488], [1.328, -1.356, 0.861], [2.506, -0.699, 1.444], [3.144, 0.1, 0.651], [4.266, 0.666, 1.057], [2.947, 0.185, -0.798], [1.824, -0.469, -1.307], [-1.365, 2.224, 1.575], [-2.504, 3.394, 0.997], [-1.116, 2.931, 0.056], [-3.427, 1.078, 0.689], [-3.106, 1.827, -0.871], [-1.038, 0.473, -1.018], [-2.799, -1.196, 0.913], [0.094, -3.067, -1.173], [-0.504, -1.514, -1.936], [0.735, -1.971, 1.562], [2.696, -0.731, 2.478], [3.598, 0.809, -1.409], [1.521, -0.439, -2.211]],
 "forces": [[-0.05, 2.438, 2.698], [-1.908, 0.687, -1.05], [-3.27, -2.889, 3.38], [2.608, -2.01, -1.153], [-2.738, 2.513, 1.678], [-0.682, 0.567, -3.55], [2.394, 0.581, 3.025], [0.861, 0.116, 1.16], [-4.838, -2.477, 0.144], [2.616, 1.363, -5.362], [0.956, 1.029, 0.747], [-1.377, -0.357, 1.553], [1.529, -0.396, 6.176], [-0.037, -0.381, -0.033], [0.367, -1.203, -0.704], [0.789, 0.299, -1.028], [0.069, -0.098, -0.078], [-0.014, -0.288, 0.306], [3.067, 0.443, -2.522], [0.259, 0.432, -0.412], [0.173, 0.218, -0.146], [0.204, -1.05, 1.159], [0.244, 0.376, -0.665], [0.298, -0.294, 0.938], [-0.174, -0.246, 0.284], [-1.35, 0.625, -6.545]]}